Calculated positions (bohr), relaxed positions (bohr), forces (hartree/bohr, ±0.00018) and work on the way back, half of force times distance (hartree), distorted molecules. Atoms in the order of the SMILES, hydrogens last

## O=C1NC(=O)[C@@H](c2ccc(F)cc2)[C@@H]1CCl

O1: at (5.218, -5.015, -0.314); relaxed (5.216, -5.442, -0.320); force (0.2531, -0.2114, 0.0874); work (0.0446)
C2: at (3.689, -3.822, -0.851); relaxed (3.707, -3.868, -0.964); force (-0.2575, 0.2014, -0.1477); work (0.0014)
N3: at (2.405, -3.570, -3.349); relaxed (2.631, -3.658, -3.332); force (0.0699, -0.0556, 0.0662); work (0.0109)
C4: at (0.892, -1.439, -3.443); relaxed (1.026, -1.603, -3.622); force (0.0322, -0.1055, -0.1080); work (0.0205)
O5: at (-0.048, -1.385, -5.501); relaxed (-0.211, -1.172, -5.476); force (-0.0561, 0.0595, -0.0282); work (0.0106)
C6: at (0.990, -0.031, -1.242); relaxed (1.213, -0.035, -1.211); force (0.1006, 0.0529, 0.0357); work (0.0117)
C7: at (-1.256, 1.136, -0.419); relaxed (-1.248, 1.046, -0.308); force (-0.0325, -0.0436, 0.0136); work (0.0026)
C8: at (-1.165, 3.486, 0.502); relaxed (-1.337, 3.502, 0.636); force (-0.1882, -0.0237, 0.0320); work (0.0181)
C9: at (-3.773, 4.347, 1.472); relaxed (-3.577, 4.513, 1.572); force (0.2610, 0.1740, 0.0076); work (0.0404)
C10: at (-5.661, 3.029, 1.549); relaxed (-5.719, 3.023, 1.536); force (-0.1468, 0.0724, 0.0681); work (0.0036)
F11: at (-7.788, 3.950, 2.512); relaxed (-7.894, 3.981, 2.421); force (-0.0260, 0.0154, 0.0109); work (0.0011)
C12: at (-5.668, 0.838, 0.827); relaxed (-5.709, 0.580, 0.604); force (0.0049, -0.3181, -0.1333); work (0.0558)
C13: at (-3.424, -0.439, -0.255); relaxed (-3.456, -0.398, -0.317); force (-0.0394, 0.0286, -0.0027); work (0.0013)
C14: at (2.477, -1.799, 0.611); relaxed (2.552, -1.797, 0.665); force (-0.0246, 0.0219, 0.0307); work (-0.0001)
C15: at (4.574, -0.472, 2.232); relaxed (4.473, -0.599, 2.409); force (-0.0799, -0.0487, 0.0223); work (0.0091)
Cl16: at (6.794, 1.001, 0.634); relaxed (6.866, 1.035, 0.679); force (0.0467, 0.0261, -0.0359); work (0.0013)
H17: at (3.009, -4.866, -4.765); relaxed (2.988, -4.885, -4.742); force (-0.0248, 0.0377, 0.0184); work (0.0001)
H18: at (2.398, 1.683, -1.631); relaxed (2.500, 1.510, -1.685); force (-0.0205, -0.0372, -0.0001); work (0.0022)
H19: at (0.268, 4.611, 0.602); relaxed (0.355, 4.649, 0.627); force (0.0856, 0.0654, 0.0031); work (0.0050)
H20: at (-3.687, 6.301, 2.421); relaxed (-3.672, 6.416, 2.302); force (-0.0085, -0.0316, -0.0192); work (-0.0007)
H21: at (-7.342, -0.533, 0.417); relaxed (-7.435, -0.506, 0.590); force (0.0208, 0.0384, 0.0230); work (0.0015)
H22: at (-3.512, -2.394, -1.352); relaxed (-3.434, -2.293, -1.082); force (-0.0006, 0.0464, 0.0320); work (0.0066)
H23: at (0.996, -2.821, 1.789); relaxed (1.140, -2.727, 1.857); force (0.0204, 0.0175, -0.0019); work (0.0022)
H24: at (5.233, -2.029, 3.382); relaxed (5.425, -2.046, 3.508); force (0.0112, 0.0054, 0.0068); work (0.0015)
H25: at (3.509, 0.851, 3.302); relaxed (3.589, 0.770, 3.656); force (-0.0011, 0.0124, 0.0193); work (0.0029)

Sum of the work: 0.2542 hartree. Energy above the relaxed shape: 0.2401 hartree

## CO/C(Cc1ccncc1)=N\CC(=O)O

C1: at (0.394, 1.999, -4.358); relaxed (0.410, 2.003, -4.322); force (-0.0033, 0.0066, 0.0297); work (0.0005)
O2: at (1.328, -0.244, -3.225); relaxed (1.284, -0.291, -3.200); force (-0.0238, -0.0199, 0.0327); work (0.0014)
C3: at (-0.234, -1.436, -1.384); relaxed (-0.143, -1.460, -1.443); force (0.0582, -0.0378, -0.0406); work (0.0043)
C4: at (-2.523, -0.117, -0.466); relaxed (-2.482, -0.200, -0.445); force (0.0370, -0.0464, 0.0218); work (0.0029)
C5: at (-1.787, 1.875, 1.258); relaxed (-1.899, 1.985, 1.302); force (-0.0445, 0.1141, 0.0376); work (0.0096)
C6: at (-3.352, 4.220, 1.158); relaxed (-3.342, 4.182, 1.253); force (0.0381, -0.0385, 0.0190); work (0.0018)
C7: at (-2.877, 6.139, 2.866); relaxed (-2.773, 6.122, 2.927); force (0.0586, -0.0128, 0.0419); work (0.0044)
N8: at (-0.877, 6.072, 4.672); relaxed (-0.892, 6.021, 4.604); force (-0.0349, -0.0198, -0.0467); work (0.0024)
C9: at (0.478, 3.881, 4.599); relaxed (0.484, 3.906, 4.638); force (0.0148, 0.1225, 0.0955); work (0.0034)
C10: at (0.037, 1.966, 3.223); relaxed (0.064, 1.859, 3.045); force (-0.0157, -0.1541, -0.1262); work (0.0193)
N11: at (0.503, -3.672, -0.694); relaxed (0.545, -3.588, -0.573); force (-0.0522, 0.0489, 0.0177); work (0.0020)
C12: at (2.713, -4.778, -1.570); relaxed (2.865, -4.685, -1.543); force (0.0754, 0.0393, -0.0364); work (0.0071)
C13: at (3.428, -7.163, -0.179); relaxed (3.389, -7.209, -0.270); force (-0.0310, 0.0220, -0.0295); work (0.0014)
O14: at (5.217, -8.360, -0.737); relaxed (5.229, -8.447, -0.740); force (0.0346, -0.0217, 0.0004); work (0.0012)
O15: at (1.727, -7.808, 1.485); relaxed (1.643, -7.935, 1.407); force (0.0122, -0.0413, 0.0298); work (0.0009)
H16: at (1.850, 2.524, -5.625); relaxed (1.909, 2.592, -5.586); force (0.0107, 0.0097, -0.0128); work (0.0004)
H17: at (0.125, 3.478, -2.864); relaxed (0.092, 3.455, -2.905); force (-0.0002, -0.0095, -0.0181); work (0.0005)
H18: at (-1.322, 1.588, -5.372); relaxed (-1.307, 1.676, -5.408); force (-0.0079, 0.0036, -0.0045); work (0.0002)
H19: at (-3.524, -1.555, 0.560); relaxed (-3.524, -1.646, 0.581); force (-0.0095, -0.0071, 0.0047); work (0.0004)
H20: at (-3.602, 0.448, -1.989); relaxed (-3.676, 0.455, -1.991); force (-0.0246, 0.0191, -0.0284); work (0.0010)
H21: at (-4.891, 4.423, -0.114); relaxed (-4.890, 4.389, -0.066); force (-0.0093, -0.0016, -0.0123); work (-0.0003)
H22: at (-3.875, 7.866, 3.012); relaxed (-3.876, 7.844, 2.915); force (-0.0140, 0.0109, -0.0060); work (0.0002)
H23: at (1.945, 3.848, 6.044); relaxed (1.999, 3.845, 6.009); force (0.0003, -0.0021, -0.0057); work (0.0001)
H24: at (1.226, 0.207, 3.113); relaxed (1.247, 0.198, 3.175); force (-0.0054, 0.0212, 0.0171); work (0.0004)
H25: at (2.712, -4.984, -3.707); relaxed (2.772, -5.014, -3.575); force (0.0000, -0.0068, 0.0254); work (0.0018)
H26: at (4.534, -3.441, -1.288); relaxed (4.493, -3.464, -1.213); force (-0.0393, -0.0244, -0.0051); work (0.0009)
H27: at (0.397, -6.639, 1.406); relaxed (0.381, -6.594, 1.427); force (-0.0243, 0.0257, -0.0008); work (0.0008)

Sum of the work: 0.0689 hartree. Energy above the relaxed shape: 0.0689 hartree